**Proton affinities of CCOc1cc2cnccc2nc1CO, computed (gas phase, 298.15 K, ±0.6 kcal/mol)**

ion formed: atom; proton affinity (kcal/mol)
CCOc1cc2cnccc2[nH+]c1CO: N; 228.3
CCOc1cc2c[nH+]ccc2nc1CO: N; 227.4
CC[OH+]c1cc2cnccc2nc1CO: O; 196.1